## Conformers, computed (isolated molecules, atoms numbered as in the SMILES, hydrogens last, ±0.004 eV)

### CC/C=C/c1cccc(NC(C)=O)c1

conformer: shape, energy above the lowest (eV)
- 1: C1-C2-C3-C4 120°; C3-C4-C5-C6 175°; C8-C9-N10-C11 -177°; C9-N10-C11-C12 178°, 0.000
- 2: C1-C2-C3-C4 1°; C3-C4-C5-C6 175°; C8-C9-N10-C11 179°; C9-N10-C11-C12 -177°, 0.011
- 3: C1-C2-C3-C4 -117°; C3-C4-C5-C6 -6°; C8-C9-N10-C11 178°; C9-N10-C11-C12 -177°, 0.016
- 4: C1-C2-C3-C4 0°; C3-C4-C5-C6 13°; C8-C9-N10-C11 179°; C9-N10-C11-C12 -179°, 0.022
- 5: C1-C2-C3-C4 118°; C3-C4-C5-C6 -170°; C8-C9-N10-C11 0°; C9-N10-C11-C12 -178°, 0.023

### FC(F)c1cc(-c2cccs2)no1

- 1: F1-C2-C4-C5 -104°; C5-C6-C7-C8 1°, 0.000
- 2: F1-C2-C4-C5 -58°; C5-C6-C7-C8 0°, 0.020
- 3: F1-C2-C4-C5 -108°; C5-C6-C7-C8 166°, 0.022
- 4: F1-C2-C4-C5 -60°; C5-C6-C7-C8 -179°, 0.040

18
FC(F)c1cc(-c2cccs2)no1 conformer 1, 0.000 eV
F 4.288 0.016 -1.058
C 3.317 -0.849 -1.438
F 3.490 -1.993 -0.738
C 1.973 -0.290 -1.121
C 1.076 -0.561 -0.150
C 0.009 0.343 -0.436
C -1.240 0.501 0.287
C -1.636 -0.178 1.410
C -2.918 0.221 1.866
C -3.463 1.195 1.077
S -2.434 1.631 -0.217
N 0.271 1.077 -1.493
O 1.525 0.675 -1.938
H 3.446 -1.057 -2.499
H 1.157 -1.286 0.638
H -1.030 -0.932 1.891
H -3.411 -0.192 2.731
H -4.419 1.679 1.188

18
FC(F)c1cc(-c2cccs2)no1 conformer 2, 0.020 eV
F 4.206 -0.149 -0.505
C 3.399 -1.103 -1.029
F 3.595 -2.229 -0.300
C 1.974 -0.676 -0.939
C 1.172 -0.330 0.091
C -0.068 -0.038 -0.547
C -1.309 0.391 0.072
C -1.535 0.607 1.408
C -2.865 1.020 1.676
C -3.616 1.105 0.538
S -2.722 0.690 -0.860
N 0.011 -0.203 -1.849
O 1.312 -0.610 -2.105
H 3.697 -1.293 -2.058
H 1.421 -0.288 1.135
H -0.777 0.476 2.165
H -3.245 1.240 2.661
H -4.650 1.391 0.447

18
FC(F)c1cc(-c2cccs2)no1 conformer 3, 0.022 eV
F -4.149 -0.906 1.306
C -3.698 0.200 0.667
F -3.717 1.223 1.550
C -2.297 -0.009 0.204
C -1.110 0.478 0.622
C -0.176 -0.152 -0.254
C 1.273 -0.026 -0.267
C 2.180 -0.816 -0.924
C 3.517 -0.397 -0.711
C 3.599 0.700 0.101
S 2.056 1.230 0.608
N -0.780 -0.936 -1.119
O -2.137 -0.848 -0.828
H -4.384 0.421 -0.149
H -0.923 1.163 1.428
H 1.884 -1.662 -1.525
H 4.380 -0.888 -1.134
H 4.481 1.225 0.425

18
FC(F)c1cc(-c2cccs2)no1 conformer 4, 0.040 eV
F 1.926 -2.979 2.491
C 0.583 -2.903 2.329
F 0.064 -2.515 3.518
C 0.246 -1.909 1.272
C 0.476 -0.585 1.128
C -0.131 -0.283 -0.125
C -0.202 1.000 -0.806
C -0.797 1.283 -2.008
C -0.670 2.648 -2.367
C 0.017 3.373 -1.433
S 0.511 2.404 -0.116
N -0.672 -1.353 -0.668
O -0.434 -2.391 0.220
H 0.202 -3.892 2.083
H 0.992 0.074 1.802
H -1.301 0.533 -2.597
H -1.067 3.075 -3.274
H 0.258 4.422 -1.448

### C=C(C)C[C@@H](N=O)Oc1ccccc1

- 1: C1-C2-C4-C5 -114°; C2-C4-C5-N6 160°; C4-C5-N6-O7 116°; C4-C5-O8-C9 161°; C5-O8-C9-C10 12°, 0.000
- 2: C1-C2-C4-C5 124°; C2-C4-C5-N6 -178°; C4-C5-N6-O7 -83°; C4-C5-O8-C9 169°; C5-O8-C9-C10 -175°, 0.007
- 3: C1-C2-C4-C5 -117°; C2-C4-C5-N6 70°; C4-C5-N6-O7 -91°; C4-C5-O8-C9 171°; C5-O8-C9-C10 -175°, 0.018
- 4: C1-C2-C4-C5 113°; C2-C4-C5-N6 -58°; C4-C5-N6-O7 116°; C4-C5-O8-C9 164°; C5-O8-C9-C10 -173°, 0.030
- 5: C1-C2-C4-C5 -1°; C2-C4-C5-N6 173°; C4-C5-N6-O7 -78°; C4-C5-O8-C9 164°; C5-O8-C9-C10 10°, 0.034

### N#Cc1cc([C@@H](CN)[C@@H](O)/C=C/c2ccccc2)ncc1Cl

- 1: C4-C5-C6-C7 153°; C5-C6-C7-N8 73°; C6-C7-N8-H27 166°; C5-C6-C9-O10 -60°; C6-C9-O10-H30 -49°; hydrogen bond N8-H···N19 2.29 Å; hydrogen bond O10-H···N8 1.90 Å, 0.000
- 2: C4-C5-C6-C7 110°; C5-C6-C7-N8 176°; C6-C7-N8-H27 163°; C5-C6-C9-O10 -73°; C6-C9-O10-H30 48°; hydrogen bond O10-H···N19 2.04 Å, 0.011
- 3: C4-C5-C6-C7 108°; C5-C6-C7-N8 -63°; C6-C7-N8-H27 165°; C5-C6-C9-O10 -70°; C6-C9-O10-H30 47°; hydrogen bond O10-H···N19 2.00 Å, 0.028
- 4: C4-C5-C6-C7 94°; C5-C6-C7-N8 -66°; C6-C7-N8-H27 -79°; C5-C6-C9-O10 -69°; C6-C9-O10-H30 54°; hydrogen bond O10-H···N19 2.00 Å, 0.082
- 5: C4-C5-C6-C7 115°; C5-C6-C7-N8 71°; C6-C7-N8-H27 -46°; C5-C6-C9-O10 61°; C6-C9-O10-H30 180°, 0.114

### Cc1ccc(C=O)nn1

- 1: C4-C5-C6-O7 0°, 0.000
- 2: C4-C5-C6-O7 -180°, 0.249

15
Cc1ccc(C=O)nn1 conformer 1, 0.000 eV
C -1.186 -2.075 -1.153
C -0.545 -0.852 -0.577
C 0.109 -0.888 0.665
C 0.674 0.272 1.127
C 0.547 1.397 0.307
C 1.120 2.711 0.696
O 1.726 2.883 1.728
N -0.081 1.388 -0.863
N -0.631 0.260 -1.309
H -1.637 -1.833 -2.110
H -1.953 -2.459 -0.481
H -0.446 -2.863 -1.295
H 0.156 -1.810 1.227
H 1.198 0.351 2.068
H 0.948 3.517 -0.032

15
Cc1ccc(C=O)nn1 conformer 2, 0.249 eV
C -0.623 2.063 -1.562
C -0.318 0.948 -0.612
C 0.437 -0.162 -1.001
C 0.661 -1.139 -0.061
C 0.116 -0.942 1.207
C 0.332 -1.977 2.262
O -0.087 -1.918 3.387
N -0.596 0.135 1.535
N -0.812 1.076 0.627
H -1.205 2.824 -1.053
H -1.189 1.694 -2.417
H 0.296 2.508 -1.941
H 0.823 -0.237 -2.008
H 1.234 -2.030 -0.281
H 0.930 -2.842 1.918

### O=C(OCF)c1cccc(C2CC2)c1

- 1: O1-C2-O3-C4 3°; C2-O3-C4-F5 84°; O1-C2-C6-C7 -177°; C9-C10-C11-C12 129°, 0.000
- 2: O1-C2-O3-C4 3°; C2-O3-C4-F5 84°; O1-C2-C6-C7 1°; C9-C10-C11-C12 58°, 0.001
- 3: O1-C2-O3-C4 0°; C2-O3-C4-F5 -179°; O1-C2-C6-C7 0°; C9-C10-C11-C12 145°, 0.009
- 4: O1-C2-O3-C4 0°; C2-O3-C4-F5 -180°; O1-C2-C6-C7 180°; C9-C10-C11-C12 -35°, 0.013
- 5: O1-C2-O3-C4 0°; C2-O3-C4-F5 -180°; O1-C2-C6-C7 0°; C9-C10-C11-C12 55°, 0.058